Enthalpies of isomers (computed, isolated molecules, 298.15 K)

C12H15BrN4S (±1.2 kJ/mol)

isomer                                    ΔH relative to the lowest isomer listed (kJ/mol)
C[C@@H]1c2ncc(/N=N/C3CCCC3)nc2S[C@@H]1Br  1.0
C[C@@H]1c2ncc(/N=N/C3CCCC3)nc2S[C@H]1Br   0.0

C15H22O2S2 (±1.2 kJ/mol)

isomer                                        ΔH relative to the lowest isomer listed (kJ/mol)
C[C@@H](O[C@H]1CC[C@@H](S)CCS1)c1ccc(CO)cc1   8.8
C[C@@H](O[C@H]1CC[C@H](S)CCS1)c1ccc(CO)cc1    7.2
C[C@@H](O[C@@H]1CC[C@H](S)CCS1)c1ccc(CO)cc1   0.4
C[C@@H](O[C@@H]1CC[C@@H](S)CCS1)c1ccc(CO)cc1  0.0

C12H16N2O (±3 kJ/mol)

isomer                           ΔH relative to the lowest isomer listed (kJ/mol)
CC(C)c1c(/C=N\O)ncc2c1C[C@@H]2C  336.1
C=C[C@@]1(NN)CCc2ccccc2OC1       275.2
CN(C)C[C@@H](CO)c1ccc(C#N)cc1    169.4
C=CCCOC(=N)Cc1ccc(N)cc1          159.8
NCCNC(=O)c1cccc(C2CC2)c1         133.2
C=C[C@@H](N)C(=O)NCc1ccc(C)cc1   103.0
CC(=O)N[C@@H]1CCN(c2ccccc2)C1    64.2
CC(C)c1cc2c(nc1C(N)=O)CCC2       0.0

C10H16ClNO2 (±1 kJ/mol)

isomer                                   ΔH relative to the lowest isomer listed (kJ/mol)
C=C[C@@H]1NC[C@H](C)C[C@@]1(Cl)C(=O)OC   14.1
C=C[C@@H]1NC[C@H](C)C[C@]1(Cl)C(=O)OC    3.8
C=C[C@@H]1NC[C@@H](C)C[C@]1(Cl)C(=O)OC   2.7
C=C[C@@H]1NC[C@@H](C)C[C@@]1(Cl)C(=O)OC  0.0